**Conformers, calculated (gas phase, atoms numbered as in the SMILES, hydrogens last, from a machine-learned potential, ±0.1 kcal/mol)**

**O=Cc1cnccc1C(=O)O**

| conformer | shape | ΔE (kcal/mol) |
| --- | --- | --- |
| 1 | O1-C2-C3-C4 179°; C7-C8-C9-O10 0°; C8-C9-O11-H16 1°; hydrogen bond O11-H···O1 1.60 Å | 0.00 |
| 2 | O1-C2-C3-C4 -20°; C7-C8-C9-O10 157°; C8-C9-O11-H16 178° | 0.09 |
| 3 | O1-C2-C3-C4 167°; C7-C8-C9-O10 -64°; C8-C9-O11-H16 178° | 1.64 |
| 4 | O1-C2-C3-C4 10°; C7-C8-C9-O10 -138°; C8-C9-O11-H16 6° | 5.49 |

**CS(=O)(=O)CNS(=O)(=O)CS(C)(=O)=O**

| conformer | shape | ΔE (kcal/mol) |
| --- | --- | --- |
| 1 | C1-S2-C5-N6 63°; S2-C5-N6-S7 -129°; C5-N6-S7-O8 38°; N6-S7-C10-S11 -63°; S7-C10-S11-C12 -75°; hydrogen bond N6-H···O14 2.25 Å | 0.00 |
| 2 | C1-S2-C5-N6 -105°; S2-C5-N6-S7 74°; C5-N6-S7-O8 142°; N6-S7-C10-S11 -63°; S7-C10-S11-C12 -76°; hydrogen bond N6-H···O14 2.03 Å | 0.20 |
| 3 | C1-S2-C5-N6 -71°; S2-C5-N6-S7 108°; C5-N6-S7-O8 -146°; N6-S7-C10-S11 -70°; S7-C10-S11-C12 -76° | 0.25 |
| 4 | C1-S2-C5-N6 -67°; S2-C5-N6-S7 96°; C5-N6-S7-O8 15°; N6-S7-C10-S11 66°; S7-C10-S11-C12 76°; hydrogen bond N6-H···O13 2.28 Å | 0.71 |
| 5 | C1-S2-C5-N6 -154°; S2-C5-N6-S7 109°; C5-N6-S7-O8 47°; N6-S7-C10-S11 89°; S7-C10-S11-C12 70° | 1.10 |

**CS(=O)(=O)[C@](O)(C#N)CCO**

| conformer | shape | ΔE (kcal/mol) |
| --- | --- | --- |
| 1 | C1-S2-C5-O6 64°; S2-C5-O6-H15 86°; S2-C5-C9-C10 -56°; C5-C9-C10-O11 -43°; C9-C10-O11-H20 99°; hydrogen bond O6-H···O11 1.87 Å; hydrogen bond O11-H···O4 2.05 Å | 0.00 |
| 2 | C1-S2-C5-O6 52°; S2-C5-O6-H15 154°; S2-C5-C9-C10 174°; C5-C9-C10-O11 59°; C9-C10-O11-H20 -169°; hydrogen bond O6-H···O11 1.88 Å | 1.72 |
| 3 | C1-S2-C5-O6 143°; S2-C5-O6-H15 -34°; S2-C5-C9-C10 76°; C5-C9-C10-O11 -59°; C9-C10-O11-H20 -49°; hydrogen bond O6-H···O4 1.99 Å | 2.80 |
| 4 | C1-S2-C5-O6 159°; S2-C5-O6-H15 -45°; S2-C5-C9-C10 -173°; C5-C9-C10-O11 77°; C9-C10-O11-H20 -55°; hydrogen bond O6-H···O4 2.17 Å; hydrogen bond O11-H···O6 2.11 Å | 4.67 |
| 5 | C1-S2-C5-O6 67°; S2-C5-O6-H15 51°; S2-C5-C9-C10 -178°; C5-C9-C10-O11 176°; C9-C10-O11-H20 71°; hydrogen bond O6-H···O4 2.28 Å | 4.86 |

**CP(C)[C@@H]1CC[C@@H](C(C)(C)C)CC1**

| conformer | shape | ΔE (kcal/mol) |
| --- | --- | --- |
| 1 | C1-P2-C4-C5 -69°; C6-C7-C8-C9 -177°; P2 on C4 equatorial; C8 on C7 equatorial | 0.00 |
| 2 | C1-P2-C4-C5 -178°; C6-C7-C8-C9 -176°; P2 on C4 equatorial; C8 on C7 equatorial | 1.04 |
| 3 | C1-P2-C4-C5 -76°; C6-C7-C8-C9 -67° | 5.02 |
| 4 | C1-P2-C4-C5 44°; C6-C7-C8-C9 -67° | 6.43 |

**C#CCC(=O)NC(C)=O**

| conformer | shape | ΔE (kcal/mol) |
| --- | --- | --- |
| 1 | C2-C3-C4-O5 -179°; C3-C4-N6-C7 -180°; C4-N6-C7-C8 0° | 0.00 |
| 2 | C2-C3-C4-O5 0°; C3-C4-N6-C7 1°; C4-N6-C7-C8 -180° | 2.77 |
| 3 | C2-C3-C4-O5 -110°; C3-C4-N6-C7 12°; C4-N6-C7-C8 -177° | 2.97 |
| 4 | C2-C3-C4-O5 2°; C3-C4-N6-C7 180°; C4-N6-C7-C8 1° | 3.11 |

**N#CN(C(=O)O)[C@H]1CO1**

| conformer | shape | ΔE (kcal/mol) |
| --- | --- | --- |
| 1 | C2-N3-C4-O5 -177°; N3-C4-O6-H10 179°; C2-N3-C7-C8 -8° | 0.00 |
| 2 | C2-N3-C4-O5 4°; N3-C4-O6-H10 180°; C2-N3-C7-C8 9° | 1.33 |
| 3 | C2-N3-C4-O5 -174°; N3-C4-O6-H10 -180°; C2-N3-C7-C8 -134° | 2.16 |
| 4 | C2-N3-C4-O5 -176°; N3-C4-O6-H10 -2°; C2-N3-C7-C8 -9° | 3.49 |
| 5 | C2-N3-C4-O5 6°; N3-C4-O6-H10 -180°; C2-N3-C7-C8 -124° | 3.78 |